**Electron affinities of radicals, computed (gas phase, 298.15 K, machine-learned potential, ±2 kJ/mol)**

radical	anion	electron affinity (kJ/mol)
CCc1cccc(C(=O)[N]CC(C)C)c1	CCc1cccc(C(=O)[N-]CC(C)C)c1	281.3
FC(F)(F)C1=C[N]C(S)=N1	FC(F)(F)c1c[n-]c(S)n1	314.0
FC(F)(F)c1c[nH]c([S])n1	FC(F)(F)c1c[nH]c([S-])n1	279.0
[NH]C(=O)c1ccc2cccc([N+](=O)[O-])c2c1	[NH-]C(=O)c1ccc2cccc([N+](=O)[O-])c2c1	324.4
[NH]CNC(=O)CC(N)=O	[NH-]CNC(=O)CC(N)=O	168.2
NC[N]C(=O)CC(N)=O	NC[N-]C(=O)CC(N)=O	330.0
NCNC(=O)[CH]C(N)=O	NCNC(=O)[CH-]C(N)=O	251.2
[NH]C(=O)CC(=O)NCN	[NH-]C(=O)CC(=O)NCN	345.6
O=C(O)[CH]Nc1cccc(Br)c1	O=C(O)[CH-]Nc1cccc(Br)c1	161.7
O=C(O)C[N]c1cccc(Br)c1	O=C(O)C[N-]c1cccc(Br)c1	287.2
C=CC=CC(=C)[O]	C=CC=CC(=C)[O-]	202.9
CN(C)c1cccc(C[O])n1	CN(C)c1cccc(C[O-])n1	198.6
C=CC([O])OC	C=CC([O-])OC	240.4
O=CN(C[CH]C(=O)O)Cc1ccc(Cl)cc1	O=CN(C[CH-]C(=O)O)Cc1ccc(Cl)cc1	258.5
[O]C(=O)CCN(C=O)Cc1ccc(Cl)cc1	O=CN(CCC(=O)[O-])Cc1ccc(Cl)cc1	390.6
[CH2]C(=O)Oc1cocc1S(C)(=O)=O	[CH2-]C(=O)Oc1cocc1S(C)(=O)=O	250.6
[CH2]S(=O)(=O)c1cocc1OC(C)=O	[CH2-]S(=O)(=O)c1cocc1OC(C)=O	236.9
CP(C)C1=N[N]N=C1Cl	CP(C)c1n[n-]nc1Cl	347.1